## Calculated enthalpies of homolysis (isolated molecules, 298.15 K, ±0.02 eV)

### CCC1CCC(SC)C1

| bond | radicals formed | enthalpy of homolysis (eV) |
| --- | --- | --- |
| C-S | CCC1C[CH]CC1 + C[S] | 3.028 |
| C-S | CCC1CCC([S])C1 + methyl radical, [CH3] | 3.195 |
| C-C | ethyl radical, [CH2]C + CSC1C[CH]CC1 | 3.704 |
| C-C | methyl radical, [CH3] + [CH2]C1CCC(SC)C1 | 3.857 |
| C-H | CCC1CC[C](SC)C1 + hydrogen atom, [H] | 3.902 |
| C-H | [CH2]SC1CCC(CC)C1 + hydrogen atom, [H] | 4.052 |
| C-H | CC[C]1CCC(SC)C1 + hydrogen atom, [H] | 4.129 |
| C-H | CCC1C[CH]C(SC)C1 + hydrogen atom, [H] | 4.175 |
| C-H | CCC1[CH]C(SC)CC1 + hydrogen atom, [H] | 4.178 |
| C-H | CCC1[CH]CC(SC)C1 + hydrogen atom, [H] | 4.188 |
| C-H | C[CH]C1CCC(SC)C1 + hydrogen atom, [H] | 4.281 |
| C-H | [CH2]CC1CCC(SC)C1 + hydrogen atom, [H] | 4.402 |

### CCC1CCC([N+](=O)[O-])C1

| bond | radicals formed | enthalpy of homolysis (eV) |
| --- | --- | --- |
| C-N | CCC1C[CH]CC1 + O=[N+][O-] | 2.633 |
| C-C | ethyl radical, [CH2]C + O=[N+]([O-])C1C[CH]CC1 | 3.752 |
| C-C | methyl radical, [CH3] + [CH2]C1CCC([N+](=O)[O-])C1 | 3.884 |
| C-H | CCC1CC[C]([N+](=O)[O-])C1 + hydrogen atom, [H] | 3.971 |
| C-H | CC[C]1CCC([N+](=O)[O-])C1 + hydrogen atom, [H] | 4.140 |
| C-H | CCC1C[CH]C([N+](=O)[O-])C1 + hydrogen atom, [H] | 4.199 |
| C-H | CCC1[CH]C([N+](=O)[O-])CC1 + hydrogen atom, [H] | 4.211 |
| C-H | CCC1[CH]CC([N+](=O)[O-])C1 + hydrogen atom, [H] | 4.236 |
| C-H | C[CH]C1CCC([N+](=O)[O-])C1 + hydrogen atom, [H] | 4.286 |
| C-H | [CH2]CC1CCC([N+](=O)[O-])C1 + hydrogen atom, [H] | 4.396 |

### CCC1CCC(c2ccccc2)C1

| bond | radicals formed | enthalpy of homolysis (eV) |
| --- | --- | --- |
| C-H | CCC1CC[C](c2ccccc2)C1 + hydrogen atom, [H] | 3.589 |
| C-C | ethyl radical, [CH2]C + [CH]1CCC(c2ccccc2)C1 | 3.693 |
| C-C | methyl radical, [CH3] + [CH2]C1CCC(c2ccccc2)C1 | 3.871 |
| C-H | CC[C]1CCC(c2ccccc2)C1 + hydrogen atom, [H] | 4.121 |
| C-H | CCC1C[CH]C(c2ccccc2)C1 + hydrogen atom, [H] | 4.160 |
| C-H | CCC1[CH]C(c2ccccc2)CC1 + hydrogen atom, [H] | 4.174 |
| C-H | CCC1[CH]CC(c2ccccc2)C1 + hydrogen atom, [H] | 4.177 |
| C-H | C[CH]C1CCC(c2ccccc2)C1 + hydrogen atom, [H] | 4.275 |
| C-C | CCC1C[CH]CC1 + phenyl radical, [c]1ccccc1 | 4.292 |
| C-H | [CH2]CC1CCC(c2ccccc2)C1 + hydrogen atom, [H] | 4.391 |
| C-H | CCC1CCC(c2[c]cccc2)C1 + hydrogen atom, [H] | 4.863 |
| C-H | CCC1CCC(c2c[c]ccc2)C1 + hydrogen atom, [H] | 4.872 |
| C-H | CCC1CCC(c2cc[c]cc2)C1 + hydrogen atom, [H] | 4.896 |

### CN(C)C1CCC(N(C)C)C1

| bond | radicals formed | enthalpy of homolysis (eV) |
| --- | --- | --- |
| C-N | C[N]C + CN(C)C1C[CH]CC1 | 3.332 |
| C-N | methyl radical, [CH3] + C[N]C1CCC(N(C)C)C1 | 3.399 |
| C-H | CN(C)[C]1CCC(N(C)C)C1 + hydrogen atom, [H] | 3.903 |
| C-H | [CH2]N(C)C1CCC(N(C)C)C1 + hydrogen atom, [H] | 4.028 |
| C-H | CN(C)C1[CH]CC(N(C)C)C1 + hydrogen atom, [H] | 4.242 |
| C-H | CN(C)C1[CH]C(N(C)C)CC1 + hydrogen atom, [H] | 4.303 |

### COC(=O)C1CCC(C(=O)O)C1

| bond | radicals formed | enthalpy of homolysis (eV) |
| --- | --- | --- |
| C-O | methyl radical, [CH3] + [O]C(=O)C1CCC(C(=O)O)C1 | 3.802 |
| C-H | COC(=O)C1CC[C](C(=O)O)C1 + hydrogen atom, [H] | 3.887 |
| C-H | COC(=O)[C]1CCC(C(=O)O)C1 + hydrogen atom, [H] | 3.891 |
| C-C | COC(=O)C1C[CH]CC1 + O=[C]O | 3.913 |
| C-C | CO[C]=O + O=C(O)C1C[CH]CC1 | 3.959 |
| C-H | COC(=O)C1C[CH]C(C(=O)O)C1 + hydrogen atom, [H] | 4.217 |
| C-H | COC(=O)C1[CH]C(C(=O)O)CC1 + hydrogen atom, [H] | 4.241 |
| C-H | COC(=O)C1[CH]CC(C(=O)O)C1 + hydrogen atom, [H] | 4.261 |
| C-H | [CH2]OC(=O)C1CCC(C(=O)O)C1 + hydrogen atom, [H] | 4.340 |
| C-O | methoxy radical, C[O] + O=[C]C1CCC(C(=O)O)C1 | 4.363 |
| C-O | COC(=O)C1CCC([C]=O)C1 + hydroxyl radical, [OH] | 4.749 |
| O-H | COC(=O)C1CCC(C([O])=O)C1 + hydrogen atom, [H] | 4.749 |

### COC(=O)C1CCC(C(=O)OC)C1

| bond | radicals formed | enthalpy of homolysis (eV) |
| --- | --- | --- |
| C-O | methyl radical, [CH3] + COC(=O)C1CCC(C([O])=O)C1 | 3.804 |
| C-H | COC(=O)[C]1CCC(C(=O)OC)C1 + hydrogen atom, [H] | 3.897 |
| C-C | CO[C]=O + COC(=O)C1C[CH]CC1 | 3.958 |
| C-H | COC(=O)C1[CH]C(C(=O)OC)CC1 + hydrogen atom, [H] | 4.243 |
| C-H | COC(=O)C1[CH]CC(C(=O)OC)C1 + hydrogen atom, [H] | 4.243 |
| C-H | [CH2]OC(=O)C1CCC(C(=O)OC)C1 + hydrogen atom, [H] | 4.323 |
| C-O | methoxy radical, C[O] + COC(=O)C1CCC([C]=O)C1 | 4.363 |

### COC(=O)C1CCC(C(C)=O)C1

| bond | radicals formed | enthalpy of homolysis (eV) |
| --- | --- | --- |
| C-C | COC(=O)C1C[CH]CC1 + acetyl radical, C[C]=O | 3.525 |
| C-C | COC(=O)C1CCC([C]=O)C1 + methyl radical, [CH3] | 3.685 |
| C-O | methyl radical, [CH3] + CC(=O)C1CCC(C([O])=O)C1 | 3.798 |
| C-H | COC(=O)C1CC[C](C(C)=O)C1 + hydrogen atom, [H] | 3.800 |
| C-H | COC(=O)[C]1CCC(C(C)=O)C1 + hydrogen atom, [H] | 3.912 |
| C-C | CO[C]=O + CC(=O)C1C[CH]CC1 | 3.978 |
| C-H | [CH2]C(=O)C1CCC(C(=O)OC)C1 + hydrogen atom, [H] | 4.182 |
| C-H | COC(=O)C1C[CH]C(C(C)=O)C1 + hydrogen atom, [H] | 4.197 |
| C-H | COC(=O)C1[CH]CC(C(C)=O)C1 + hydrogen atom, [H] | 4.230 |
| C-H | COC(=O)C1[CH]C(C(C)=O)CC1 + hydrogen atom, [H] | 4.265 |
| C-H | [CH2]OC(=O)C1CCC(C(C)=O)C1 + hydrogen atom, [H] | 4.329 |
| C-O | methoxy radical, C[O] + CC(=O)C1CCC([C]=O)C1 | 4.362 |

### COC(=O)C1CCC(C=O)C1

| bond | radicals formed | enthalpy of homolysis (eV) |
| --- | --- | --- |
| C-C | COC(=O)C1C[CH]CC1 + formyl radical, [CH]=O | 3.507 |
| C-H | COC(=O)C1CC[C](C=O)C1 + hydrogen atom, [H] | 3.736 |
| C-O | methyl radical, [CH3] + [O]C(=O)C1CCC(C=O)C1 | 3.780 |
| C-H | COC(=O)C1CCC([C]=O)C1 + hydrogen atom, [H] | 3.874 |
| C-H | COC(=O)[C]1CCC(C=O)C1 + hydrogen atom, [H] | 3.885 |
| C-C | CO[C]=O + O=CC1C[CH]CC1 | 3.943 |
| C-H | COC(=O)C1[CH]CC(C=O)C1 + hydrogen atom, [H] | 4.224 |
| C-H | COC(=O)C1C[CH]C(C=O)C1 + hydrogen atom, [H] | 4.236 |
| C-H | COC(=O)C1[CH]C(C=O)CC1 + hydrogen atom, [H] | 4.248 |
| C-H | [CH2]OC(=O)C1CCC(C=O)C1 + hydrogen atom, [H] | 4.320 |
| C-O | methoxy radical, C[O] + O=[C]C1CCC(C=O)C1 | 4.341 |